## Calculated bonds broken and formed (isolated molecules, 298.15 K, bond dissociation enthalpies in kcal/mol, from a machine-learned potential, ±0.6 kcal/mol)

CC(=O)Oc1cc(C)ccn1 + OO → CC(=O)Oc1cc(CO)ccn1 + O; broken C-H in CC(=O)Oc1cc(C)ccn1 91.1, O-O in OO 50.1; formed C-O in CC(=O)Oc1cc(CO)ccn1 82.3, H-O in O 118.6; ΔH 141.2 - 200.9 = -59.7 kcal/mol

COc1ccc(C(=O)N=[N+]=[N-])cc1 + F → COc1ccc(F)cc1 + [N-]=[N+]=NC=O; broken C-C in COc1ccc(C(=O)N=[N+]=[N-])cc1 106.9, F-H in F 136.3; formed C-F in COc1ccc(F)cc1 126.5, C-H in [N-]=[N+]=NC=O 94.9; ΔH 243.2 - 221.4 = 21.8 kcal/mol